Geometry of O=C(O)[C@H](CCCl)C(F)F, C5H7ClF2O2, computed (isolated molecules, Å, at the energy minimum)

Rotational constants (GHz): 1.348, 0.779, 0.605

17
O=C(O)[C@H](CCCl)C(F)F C5H7ClF2O2
H -1.243 1.334 -1.547
C 0.388 -0.276 0.080
C 0.892 1.135 0.289
H -1.621 0.217 0.649
H -2.619 0.219 -1.593
O 2.229 1.157 0.452
C 0.806 -1.131 1.262
H 1.878 -1.126 1.440
F 0.189 -0.691 2.392
C -1.544 0.295 -1.468
O 0.214 2.126 0.309
H 2.476 2.080 0.591
Cl -0.816 -0.564 -2.862
F 0.411 -2.412 1.065
H 0.916 -0.681 -0.787
H -1.441 -1.360 -0.120
C -1.115 -0.322 -0.152